## Calculated vibrations of C[Si](C)(C)ONc1nncnc1Cl, C6H11ClN4OSi (gas phase, harmonic)

Vibrational wavenumbers, cm⁻¹: 34, 46, 52, 116, 133, 150, 153, 162, 168, 173, 213, 223, 246, 289, 328, 338, 420, 449, 497, 584, 613, 630, 679, 684, 698, 706, 748, 765, 786, 791, 799, 872, 875, 890, 900, 941, 1078, 1082, 1154, 1228, 1241, 1290, 1293, 1297, 1401, 1414, 1452, 1458, 1461, 1465, 1468, 1478, 1490, 1542, 1598, 3030, 3032, 3035, 3110, 3112, 3117, 3119, 3126, 3132, 3225, 3548
Zero-point energy: 4.812 eV
Entropy at 298.15 K (vibrations below 60 cm^-1 counted as 60): 516.2 J/(mol K)
Rotational constants (GHz): 1.077, 0.377, 0.308